Vibrations, computed (isolated molecules, harmonic)

**Cl[C@H]1CN[C@@H](Cl)[C@@H](Cl)C1, C5H8Cl3N**

Frequencies (harmonic, cm-1): 83, 136, 166, 207, 232, 318, 345, 367, 419, 440, 513, 535, 706, 742, 776, 901, 911, 946, 957, 996, 1097, 1115, 1161, 1181, 1193, 1234, 1264, 1281, 1293, 1310, 1354, 1377, 1387, 1420, 1494, 1499, 1514, 3023, 3071, 3090, 3095, 3122, 3132, 3143, 3569
Zero-point energy: 83.1 kcal/mol
Entropy at 298.15 K (vibrations below 60 cm^-1 counted as 60): 393.1 J/(mol K)
Rotational constants (GHz): 1.427, 0.661, 0.539

**NS(=O)(=O)[C@H]1C[C@H]1Sc1ccsn1, C6H8N2O2S3**

Frequencies (harmonic, cm-1): 26, 40, 86, 96, 138, 184, 225, 228, 244, 301, 329, 379, 421, 469, 479, 486, 547, 576, 652, 665, 669, 688, 718, 759, 823, 842, 851, 900, 904, 922, 940, 956, 1032, 1089, 1095, 1125, 1130, 1142, 1174, 1206, 1207, 1323, 1355, 1356, 1396, 1399, 1484, 1524, 1580, 3148, 3173, 3198, 3232, 3249, 3252, 3458, 3611
Zero-point energy: 92.2 kcal/mol
Entropy at 298.15 K (vibrations below 60 cm^-1 counted as 60): 472.1 J/(mol K)
Rotational constants (GHz): 1.035, 0.403, 0.332

**CS[C@]1(O)COC[C@]2(CO[C@]34CNCC[C@H]3CCS4)NCN[C@@H]21, C15H27N3O3S2**

Frequencies (harmonic, cm-1): 24, 33, 45, 48, 81, 92, 109, 132, 139, 148, 160, 170, 194, 211, 224, 247, 256, 269, 284, 304, 315, 330, 336, 359, 379, 407, 416, 440, 455, 482, 486, 512, 521, 534, 569, 590, 596, 651, 671, 712, 716, 736, 768, 799, 824, 829, 840, 864, 869, 882, 913, 923, 926, 959, 965, 970, 976, 977, 978, 985, 988, 1016, 1030, 1045, 1072, 1074, 1087, 1093, 1111, 1116, 1126, 1136, 1150, 1163, 1169, 1180, 1183, 1201, 1210, 1216, 1240, 1241, 1268, 1279, 1284, 1295, 1301, 1304, 1309, 1328, 1345, 1347, 1349, 1351, 1356, 1366, 1375, 1395, 1395, 1397, 1401, 1409, 1412, 1435, 1474, 1481, 1482, 1483, 1484, 1486, 1497, 1498, 1499, 1503, 1509, 1520, 1549, 3007, 3024, 3026, 3029, 3032, 3039, 3046, 3047, 3050, 3055, 3058, 3066, 3072, 3077, 3086, 3087, 3093, 3106, 3114, 3127, 3140, 3142, 3164, 3500, 3508, 3568, 3764
Zero-point energy: 271.1 kcal/mol
Entropy at 298.15 K (vibrations below 60 cm^-1 counted as 60): 647.2 J/(mol K)
Rotational constants (GHz): 0.389, 0.161, 0.139

**CC(=O)OC[C@H](O)[C@@H](O)c1ccc([N+](=O)[O-])cc1, C11H13NO6**

Frequencies (harmonic, cm-1): 27, 29, 43, 48, 57, 64, 86, 142, 169, 188, 231, 256, 276, 296, 310, 357, 412, 418, 420, 462, 505, 511, 526, 545, 593, 615, 631, 639, 681, 708, 715, 768, 815, 840, 857, 874, 880, 922, 950, 989, 1005, 1024, 1035, 1070, 1076, 1106, 1130, 1134, 1136, 1154, 1195, 1226, 1245, 1288, 1303, 1310, 1329, 1338, 1352, 1386, 1395, 1405, 1425, 1433, 1451, 1467, 1479, 1487, 1488, 1536, 1585, 1651, 1655, 1778, 3004, 3036, 3066, 3084, 3143, 3152, 3187, 3192, 3214, 3234, 3234, 3678, 3761
Zero-point energy: 151.4 kcal/mol
Entropy at 298.15 K (vibrations below 60 cm^-1 counted as 60): 561.0 J/(mol K)
Rotational constants (GHz): 0.841, 0.202, 0.175